A relaxed molecule: calculated positions (Å); atoms in no particular order

atom,x (Å),y (Å),z (Å)
H1,-2.828,-2.111,2.445
C2,1.884,0.778,-1.232
H3,-4.555,0.671,-0.335
C4,3.068,-1.545,-0.941
O5,-2.477,2.009,-0.760
H6,2.557,-2.752,0.812
H7,0.990,-1.026,-0.532
H8,-4.795,-1.277,1.178
H9,-0.405,0.945,0.688
C10,-0.403,1.790,-1.999
H11,-0.646,-0.973,2.183
H12,3.321,0.212,1.011
C13,-1.512,-0.621,1.638
H14,3.952,-1.016,-1.298
C15,2.566,-0.567,0.900
C16,-2.732,-1.261,1.786
C17,-3.834,-0.792,1.073
C18,-1.371,0.477,0.789
H19,-0.674,2.844,-0.148
C20,0.761,1.296,-1.660
H21,-1.503,3.566,-1.532
C22,-3.711,0.296,0.225
H23,-0.819,1.593,-2.980
C24,-2.479,0.935,0.081
C25,-1.229,2.625,-1.061
H26,4.211,-2.124,0.929
C27,1.966,-0.539,-0.529
C28,3.213,-1.923,0.549
H29,2.803,-2.322,-1.654
H30,1.875,-0.516,1.739
H31,2.809,1.328,-1.368

Bonds of each atom but hydrogen, with their lengths:
C2: C20 1.309, C27 1.495, H31 1.085
C4: H14 1.090, C27 1.548, C28 1.544, H29 1.087
O5: C24 1.364, C25 1.424
C10: C20 1.309, H23 1.084, C25 1.503
C13: H11 1.082, C16 1.386, C18 1.395
C15: H12 1.090, C27 1.550, C28 1.543, H30 1.088
C16: H1 1.080, C13 1.386, C17 1.394
C17: H8 1.082, C16 1.394, C22 1.385
C18: H9 1.078, C13 1.395, C24 1.392
C20: C2 1.309, C10 1.309
C22: H3 1.080, C17 1.385, C24 1.395
C24: O5 1.364, C18 1.392, C22 1.395
C25: O5 1.424, C10 1.503, H19 1.091, H21 1.087
C27: C2 1.495, C4 1.548, H7 1.091, C15 1.550
C28: C4 1.544, H6 1.089, C15 1.543, H26 1.087

Double bonds: C2=C20, C10=C20
Aromatic bonds: C13:C16, C13:C18, C16:C17, C17:C22, C18:C24, C22:C24

SMILES: C(=CCOc1ccccc1)=CC1CCC1

Atoms in the order of the SMILES: C20, C10, C25, O5, C24, C22, C17, C16, C13, C18, C2, C27, C15, C28, C4